Reaction thermochemistry, computed (gas phase, 298.15 K, from a machine-learned potential, ±0.6 kcal/mol):

reaction	heat of reaction (kcal/mol)
N#Cc1ccc(F)s1 + C (methane) -> C#N (hydrogen cyanide) + Cc1ccc(F)s1	6.7
N#Cc1ccc(F)s1 + O (water) -> NC(=O)c1ccc(F)s1	-20.0